# Geometry and vibrations (computed, isolated molecules, Å, at the energy minimum)

## CO[C@@](O)(COc1ccccc1)[Si](C)(C)C, C12H20O3Si

36
CO[C@@](O)(COc1ccccc1)[Si](C)(C)C
C -0.263 -1.768 3.985
O 0.348 -0.022 0.802
O 0.244 -1.642 -2.351
H -1.421 1.838 -4.165
Si -0.813 0.905 -1.959
H 0.207 1.169 -4.204
H 2.715 -1.747 -1.668
C 0.388 0.745 3.005
H 0.753 2.755 -1.540
C 0.201 -1.081 -0.124
C 0.416 -0.503 -1.512
C -0.804 1.004 -3.828
H -0.920 3.335 -1.539
C -0.071 -0.718 4.868
H 2.878 -0.754 -0.193
H 0.281 -1.337 -3.261
C 0.255 0.543 4.368
H 0.408 1.371 5.045
H -1.205 0.101 -4.292
O 1.693 0.067 -1.690
H -0.275 2.468 -0.137
C -0.135 -1.581 2.608
H -0.804 -1.506 -0.075
H 0.920 -1.879 0.077
H -3.261 1.118 -1.681
C -2.502 0.411 -1.340
H -0.516 -2.750 4.358
H 3.683 -0.259 -1.691
H -0.168 -0.874 5.932
C -0.263 2.522 -1.224
H -2.781 -0.579 -1.703
C 0.194 -0.319 2.122
H 0.643 1.714 2.600
H -2.530 0.396 -0.250
H -0.289 -2.414 1.939
C 2.795 -0.731 -1.280

Frequencies (harmonic, cm-1): 21, 37, 41, 74, 96, 119, 128, 137, 154, 171, 175, 186, 194, 208, 217, 222, 242, 270, 318, 336, 361, 364, 403, 420, 509, 516, 525, 617, 624, 631, 683, 700, 703, 706, 719, 763, 766, 772, 832, 841, 866, 868, 870, 896, 905, 978, 997, 1014, 1039, 1049, 1057, 1088, 1101, 1117, 1170, 1172, 1180, 1194, 1225, 1273, 1283, 1284, 1286, 1292, 1329, 1353, 1361, 1409, 1454, 1463, 1464, 1466, 1469, 1475, 1482, 1492, 1507, 1513, 1528, 1538, 1637, 1653, 3023, 3024, 3026, 3030, 3034, 3075, 3101, 3104, 3109, 3110, 3112, 3118, 3133, 3144, 3184, 3190, 3202, 3211, 3220, 3824
Zero-point energy: 188.1 kcal/mol
Entropy at 298.15 K (vibrations below 60 cm^-1 counted as 60): 589.5 J/(mol K)
Rotational constants (GHz): 0.838, 0.267, 0.247

## C=C/C=C/C=N/CC#N, C7H8N2

17
C=C/C=C/C=N/CC#N
H 0.947 3.599 1.260
C 2.856 2.782 1.169
H -2.482 -3.866 -1.886
N 0.906 1.860 0.124
C 1.402 2.608 1.266
H 0.178 0.414 1.423
N 4.003 2.912 1.116
C 0.303 0.767 0.392
H -2.196 -3.562 -0.086
C -0.883 -1.221 -0.385
H 1.176 2.131 2.226
C -2.075 -3.236 -1.110
H -1.331 -1.779 -2.430
C -1.443 -2.091 -1.398
H -0.124 0.282 -1.674
H -0.988 -1.536 0.649
C -0.249 -0.066 -0.657

Frequencies (harmonic, cm-1): 33, 91, 96, 130, 197, 260, 292, 346, 356, 364, 479, 556, 622, 660, 876, 928, 938, 962, 974, 988, 1014, 1039, 1060, 1168, 1213, 1255, 1269, 1318, 1324, 1358, 1398, 1459, 1482, 1635, 1687, 1694, 2303, 3006, 3016, 3088, 3143, 3151, 3167, 3185, 3249
Zero-point energy: 84.1 kcal/mol
Entropy at 298.15 K (vibrations below 60 cm^-1 counted as 60): 403.4 J/(mol K)
Rotational constants (GHz): 8.253, 0.468, 0.461

## C=C/C=C/C=N\CC#N, C7H8N2

17
C=C/C=C/C=N\CC#N
N -0.395 -2.477 -0.679
C 0.377 -1.575 -0.201
H -0.808 0.277 -0.372
C 1.103 0.666 0.413
C 0.146 -0.144 -0.079
H 1.339 -1.927 0.165
H 2.882 2.474 1.329
N -3.309 -1.192 0.668
C -1.690 -2.051 -1.209
C 0.948 2.097 0.571
H 1.781 3.949 1.156
H 2.052 0.235 0.716
C -2.605 -1.580 -0.162
H -2.153 -2.903 -1.701
C 1.922 2.885 1.044
H -1.585 -1.257 -1.952
H -0.007 2.524 0.293

Frequencies (harmonic, cm-1): 43, 81, 118, 136, 194, 226, 257, 346, 409, 444, 468, 567, 660, 688, 864, 908, 941, 961, 966, 990, 991, 1021, 1036, 1140, 1207, 1254, 1282, 1319, 1338, 1354, 1401, 1458, 1498, 1628, 1679, 1684, 2293, 3043, 3114, 3119, 3144, 3152, 3169, 3184, 3249
Zero-point energy: 84.4 kcal/mol
Entropy at 298.15 K (vibrations below 60 cm^-1 counted as 60): 402.7 J/(mol K)
Rotational constants (GHz): 3.290, 0.747, 0.637

## C=C/C=C\C=N\CC#N, C7H8N2

17
C=C/C=C\C=N\CC#N
N -0.993 -1.760 -0.224
H -1.790 -2.616 -1.942
H 1.075 3.747 1.795
C -0.575 0.126 1.143
C -0.810 -2.415 -1.508
H 1.822 3.929 0.115
C -0.041 1.341 1.382
H -0.204 1.778 2.360
C 0.742 2.145 0.462
C 1.241 3.339 0.807
H -1.142 -0.374 1.917
C -0.447 -0.612 -0.100
C -0.127 -3.702 -1.329
H 0.929 1.767 -0.534
N 0.426 -4.709 -1.204
H 0.126 -0.167 -0.918
H -0.234 -1.817 -2.222

Frequencies (harmonic, cm-1): 31, 92, 107, 126, 188, 240, 292, 354, 363, 406, 482, 572, 664, 693, 831, 920, 931, 940, 978, 990, 1013, 1030, 1062, 1090, 1209, 1255, 1266, 1322, 1360, 1379, 1419, 1479, 1482, 1621, 1677, 1691, 2302, 3005, 3046, 3089, 3151, 3159, 3184, 3198, 3249
Zero-point energy: 84.3 kcal/mol
Entropy at 298.15 K (vibrations below 60 cm^-1 counted as 60): 403.0 J/(mol K)
Rotational constants (GHz): 5.343, 0.539, 0.522

## O=S(=O)(c1ccon1)[C@@]12CCCC[C@@H]1CCNC2, C12H18N2O3S

36
O=S(=O)(c1ccon1)[C@@]12CCCC[C@@H]1CCNC2
C 1.002 -1.624 2.298
H 2.454 -2.377 0.885
H -0.755 1.896 -0.700
H 1.121 2.551 0.519
H 1.726 -0.954 2.768
C -2.456 0.025 -1.331
O -0.485 -1.254 -2.301
S -1.064 -1.032 -1.006
N 1.272 2.202 -0.419
H 0.990 -2.534 2.898
C 1.445 -1.959 0.876
C 1.445 -0.731 -0.041
C 2.564 0.240 0.354
N -3.247 0.438 -0.372
H 1.645 -1.052 -1.068
H 3.517 -0.282 0.247
H -4.679 1.740 -2.931
O -1.541 -2.142 -0.240
H -0.637 -0.657 3.318
C -3.976 1.192 -2.329
O -4.219 1.191 -1.007
C -0.458 0.228 1.378
H 0.147 1.036 1.801
C -2.864 0.474 -2.612
H 2.473 0.520 1.405
H 3.336 2.190 -0.173
C -0.381 -0.982 2.309
H 0.785 -2.725 0.467
H -1.123 -1.718 2.008
H 0.306 1.122 -1.882
H -1.481 0.603 1.325
C 2.550 1.505 -0.488
C 0.177 1.342 -0.820
H -2.398 0.269 -3.556
C 0.076 -0.001 -0.043
H 2.733 1.259 -1.537

Frequencies (harmonic, cm-1): 33, 44, 80, 106, 158, 172, 174, 198, 228, 260, 269, 289, 329, 331, 352, 378, 382, 404, 448, 463, 494, 545, 570, 602, 610, 634, 665, 708, 768, 795, 802, 824, 850, 862, 893, 903, 909, 916, 930, 938, 963, 979, 1003, 1020, 1034, 1054, 1064, 1074, 1103, 1113, 1144, 1146, 1154, 1185, 1188, 1198, 1212, 1247, 1254, 1290, 1309, 1319, 1329, 1357, 1364, 1370, 1373, 1381, 1391, 1392, 1402, 1406, 1415, 1419, 1446, 1482, 1488, 1492, 1495, 1500, 1502, 1505, 1514, 1575, 3020, 3028, 3029, 3033, 3038, 3040, 3044, 3055, 3076, 3081, 3083, 3095, 3096, 3098, 3122, 3276, 3302, 3519
Zero-point energy: 190.1 kcal/mol
Entropy at 298.15 K (vibrations below 60 cm^-1 counted as 60): 516.6 J/(mol K)
Rotational constants (GHz): 0.667, 0.322, 0.285

## O=S(=O)(c1ccon1)[C@@]12CCCC[C@H]1CCNC2, C12H18N2O3S

36
O=S(=O)(c1ccon1)[C@@]12CCCC[C@H]1CCNC2
H 1.440 -2.676 -0.346
N 0.978 -1.054 2.975
H -2.391 1.694 -1.713
H 1.242 -3.047 -2.615
C -0.204 -0.366 -0.133
O 1.650 1.524 0.320
C 0.838 0.630 4.414
O 2.393 -0.835 0.292
H 1.090 2.244 2.940
H -1.317 0.262 1.631
C 0.740 -0.943 -2.428
H -0.555 2.412 0.605
C 1.094 0.084 2.339
C -1.413 1.886 0.188
N 0.498 -2.750 -0.704
C -0.292 1.382 -2.027
H -2.307 2.316 0.643
H -0.480 -2.704 -2.531
C -1.346 0.403 0.549
S 1.384 0.140 0.585
H 0.727 1.017 5.411
C -1.448 2.091 -1.324
C 1.012 1.206 3.202
H -0.420 1.455 -3.109
H -2.264 -0.084 0.205
C -0.367 -1.895 0.081
H -1.258 -0.494 -1.914
H 0.606 -0.761 -3.497
H 0.655 1.858 -1.778
H 1.764 -0.663 -2.174
C -0.264 -0.097 -1.655
O 0.809 -0.709 4.304
H -0.251 -2.149 1.135
H -1.435 3.156 -1.555
H -1.405 -2.109 -0.192
C 0.497 -2.422 -2.124

Frequencies (harmonic, cm-1): 30, 50, 85, 121, 142, 170, 190, 217, 256, 261, 280, 294, 312, 344, 368, 375, 400, 413, 427, 447, 516, 524, 547, 591, 611, 637, 648, 708, 769, 799, 810, 830, 858, 863, 892, 908, 909, 917, 939, 940, 970, 979, 1008, 1017, 1042, 1054, 1056, 1099, 1112, 1135, 1144, 1149, 1162, 1177, 1180, 1203, 1204, 1240, 1254, 1280, 1301, 1304, 1336, 1356, 1360, 1364, 1371, 1378, 1383, 1392, 1397, 1405, 1409, 1419, 1447, 1481, 1490, 1491, 1495, 1498, 1500, 1510, 1531, 1575, 2949, 3012, 3013, 3015, 3024, 3036, 3045, 3050, 3076, 3079, 3088, 3099, 3102, 3104, 3113, 3276, 3300, 3555
Zero-point energy: 190.1 kcal/mol
Entropy at 298.15 K (vibrations below 60 cm^-1 counted as 60): 512.8 J/(mol K)
Rotational constants (GHz): 0.639, 0.360, 0.292